Conformers, calculated (gas phase, atoms numbered as in the SMILES, hydrogens last, from a machine-learned potential, ±0.4 kJ/mol)

Cc1ccc(C/N=C/S)cc1

{"conformer": "1", "shape": "C4-C5-C6-N7 -50°; C5-C6-N7-C8 -121°; N7-C8-S9-H20 0°", "energy_above_the_lowest_kj_per_mol": 0.00}
{"conformer": "2", "shape": "C4-C5-C6-N7 137°; C5-C6-N7-C8 -122°; N7-C8-S9-H20 -1°", "energy_above_the_lowest_kj_per_mol": 0.30}
{"conformer": "3", "shape": "C4-C5-C6-N7 129°; C5-C6-N7-C8 -120°; N7-C8-S9-H20 179°", "energy_above_the_lowest_kj_per_mol": 3.46}
{"conformer": "4", "shape": "C4-C5-C6-N7 143°; C5-C6-N7-C8 180°; N7-C8-S9-H20 -1°", "energy_above_the_lowest_kj_per_mol": 8.02}

O=C(Cc1ccccc1)[C@H]1CS[C@]23CCC[C@H]2COC[C@H]3C1

{"conformer": "1", "shape": "O1-C2-C3-C4 -109°; C2-C3-C4-C5 -117°; O1-C2-C10-C11 -86°; C2 on C10 equatorial; C14 on C13 axial; C17 on C13 equatorial; C20 on C21 equatorial; S12 on C13 equatorial; C14 on C13 axial; C16 on C17 equatorial; C22 on C21 equatorial", "energy_above_the_lowest_kj_per_mol": 0.00}
{"conformer": "2", "shape": "O1-C2-C3-C4 129°; C2-C3-C4-C5 -65°; O1-C2-C10-C11 -10°; C2 on C10 equatorial; C14 on C13 axial; C17 on C13 equatorial; C20 on C21 equatorial; S12 on C13 equatorial; C14 on C13 axial; C16 on C17 equatorial; C22 on C21 equatorial", "energy_above_the_lowest_kj_per_mol": 1.00}
{"conformer": "3", "shape": "O1-C2-C3-C4 -85°; C2-C3-C4-C5 -131°; O1-C2-C10-C11 -9°; C2 on C10 equatorial; C14 on C13 axial; C17 on C13 equatorial; C20 on C21 equatorial; S12 on C13 equatorial; C14 on C13 axial; C16 on C17 equatorial; C22 on C21 equatorial", "energy_above_the_lowest_kj_per_mol": 1.74}
{"conformer": "4", "shape": "O1-C2-C3-C4 83°; C2-C3-C4-C5 -48°; O1-C2-C10-C11 -114°; C2 on C10 equatorial; C14 on C13 axial; C17 on C13 equatorial; C20 on C21 equatorial; S12 on C13 equatorial; C14 on C13 axial; C16 on C17 equatorial; C22 on C21 equatorial", "energy_above_the_lowest_kj_per_mol": 2.64}
{"conformer": "5", "shape": "O1-C2-C3-C4 0°; C2-C3-C4-C5 -67°; O1-C2-C10-C11 -39°; C2 on C10 equatorial; C14 on C13 axial; C17 on C13 equatorial; C20 on C21 equatorial; S12 on C13 equatorial; C14 on C13 axial; C16 on C17 equatorial; C22 on C21 equatorial", "energy_above_the_lowest_kj_per_mol": 6.41}